Computed conformers (isolated molecules, atoms numbered as in the SMILES, hydrogens last, machine-learned potential, ±0.004 eV)

CN[C@@]12CC[C@H](CCP(C)C)N(C(C)=O)[C@@H]1C[C@@H](F)C2:

{"conformer": "1", "shape": "C1-N2-C3-C4 53°; C5-C6-C7-C8 64°; C6-C7-C8-P9 49°; C7-C8-P9-C10 63°; C6-N12-C13-C14 -179°", "delta_e_ev": 0.000}
{"conformer": "2", "shape": "C1-N2-C3-C4 61°; C5-C6-C7-C8 -174°; C6-C7-C8-P9 176°; C7-C8-P9-C10 76°; C6-N12-C13-C14 178°", "delta_e_ev": 0.015}
{"conformer": "3", "shape": "C1-N2-C3-C4 168°; C5-C6-C7-C8 65°; C6-C7-C8-P9 180°; C7-C8-P9-C10 -173°; C6-N12-C13-C14 175°", "delta_e_ev": 0.033}
{"conformer": "4", "shape": "C1-N2-C3-C4 -66°; C5-C6-C7-C8 67°; C6-C7-C8-P9 -90°; C7-C8-P9-C10 -176°; C6-N12-C13-C14 -176°", "delta_e_ev": 0.081}
{"conformer": "5", "shape": "C1-N2-C3-C4 -69°; C5-C6-C7-C8 -71°; C6-C7-C8-P9 -175°; C7-C8-P9-C10 -46°; C6-N12-C13-C14 -178°", "delta_e_ev": 0.101}

C#C[C@@H](/C=C/c1ccc(OC)cc1)OC=C:

{"conformer": "1", "shape": "C2-C3-C4-C5 -119°; C4-C5-C6-C7 1°; C8-C9-O10-C11 -179°; C2-C3-O14-C15 73°; C3-O14-C15-C16 -3°", "delta_e_ev": 0.000}
{"conformer": "2", "shape": "C2-C3-C4-C5 126°; C4-C5-C6-C7 8°; C8-C9-O10-C11 180°; C2-C3-O14-C15 74°; C3-O14-C15-C16 -4°", "delta_e_ev": 0.020}
{"conformer": "3", "shape": "C2-C3-C4-C5 126°; C4-C5-C6-C7 -4°; C8-C9-O10-C11 179°; C2-C3-O14-C15 73°; C3-O14-C15-C16 -4°", "delta_e_ev": 0.020}
{"conformer": "4", "shape": "C2-C3-C4-C5 -2°; C4-C5-C6-C7 175°; C8-C9-O10-C11 -1°; C2-C3-O14-C15 -63°; C3-O14-C15-C16 -171°", "delta_e_ev": 0.034}
{"conformer": "5", "shape": "C2-C3-C4-C5 -112°; C4-C5-C6-C7 173°; C8-C9-O10-C11 0°; C2-C3-O14-C15 161°; C3-O14-C15-C16 1°", "delta_e_ev": 0.036}

C#C[C@@H](/C=C\c1ccc(OC)cc1)OC=C:

{"conformer": "1", "shape": "C2-C3-C4-C5 -108°; C4-C5-C6-C7 41°; C8-C9-O10-C11 -1°; C2-C3-O14-C15 160°; C3-O14-C15-C16 1°", "delta_e_ev": 0.000}
{"conformer": "2", "shape": "C2-C3-C4-C5 -141°; C4-C5-C6-C7 -37°; C8-C9-O10-C11 2°; C2-C3-O14-C15 73°; C3-O14-C15-C16 -1°", "delta_e_ev": 0.000}
{"conformer": "3", "shape": "C2-C3-C4-C5 -140°; C4-C5-C6-C7 -37°; C8-C9-O10-C11 179°; C2-C3-O14-C15 73°; C3-O14-C15-C16 -1°", "delta_e_ev": 0.008}
{"conformer": "4", "shape": "C2-C3-C4-C5 -144°; C4-C5-C6-C7 146°; C8-C9-O10-C11 -179°; C2-C3-O14-C15 -63°; C3-O14-C15-C16 -161°", "delta_e_ev": 0.074}

CSCC(O)(O)Br:

{"conformer": "1", "shape": "C1-S2-C3-C4 -94°; S2-C3-C4-O5 -167°; C3-C4-O5-H13 173°; C3-C4-O6-H14 48°", "delta_e_ev": 0.000}
{"conformer": "2", "shape": "C1-S2-C3-C4 97°; S2-C3-C4-O5 167°; C3-C4-O5-H13 -173°; C3-C4-O6-H14 -49°", "delta_e_ev": 0.001}
{"conformer": "3", "shape": "C1-S2-C3-C4 81°; S2-C3-C4-O5 52°; C3-C4-O5-H13 -45°; C3-C4-O6-H14 174°", "delta_e_ev": 0.022}
{"conformer": "4", "shape": "C1-S2-C3-C4 100°; S2-C3-C4-O5 -46°; C3-C4-O5-H13 56°; C3-C4-O6-H14 176°", "delta_e_ev": 0.044}
{"conformer": "5", "shape": "C1-S2-C3-C4 -103°; S2-C3-C4-O5 -76°; C3-C4-O5-H13 172°; C3-C4-O6-H14 -53°", "delta_e_ev": 0.102}

14
CSCC(O)(O)Br conformer 1, 0.000 eV
C -0.3110 2.2885 -0.1525
S -0.0078 0.9610 -1.3359
C -0.6797 -0.4813 -0.4964
C 0.3431 -1.2771 0.3018
O -0.2074 -2.4743 0.6346
O 1.5269 -1.4700 -0.3475
Br 0.7383 -0.2587 2.0272
H -1.3508 2.2683 0.1650
H 0.3459 2.2222 0.7072
H -0.1243 3.2127 -0.6943
H -1.0261 -1.1561 -1.2801
H -1.5237 -0.2084 0.1313
H 0.4766 -3.0150 1.0432
H 1.8002 -0.6118 -0.7034

14
CSCC(O)(O)Br conformer 2, 0.001 eV
C 1.5779 1.0123 -1.3834
S 1.1504 -0.6801 -0.9312
C 0.4262 -0.4766 0.7044
C -1.0951 -0.4235 0.7022
O -1.5357 -0.5645 1.9798
O -1.6833 -1.3579 -0.0997
Br -1.6689 1.4172 0.0283
H 2.2833 1.4223 -0.6647
H 0.6977 1.6412 -1.4560
H 2.0621 0.9431 -2.3547
H 0.6866 -1.3695 1.2734
H 0.8382 0.3941 1.2071
H -2.4948 -0.6465 1.9563
H -1.2447 -1.3114 -0.9619

14
CSCC(O)(O)Br conformer 3, 0.022 eV
C 0.2583 -0.6515 -2.0204
S -0.1194 -1.5891 -0.5271
C 0.6374 -0.5569 0.7452
C -0.2470 0.6117 1.1476
O -1.5292 0.2398 1.4938
O -0.2260 1.5505 0.1380
Br 0.5128 1.4038 2.7953
H 1.3334 -0.5129 -2.1074
H -0.2432 0.3096 -2.0203
H -0.0913 -1.2552 -2.8543
H 0.7766 -1.1989 1.6108
H 1.6059 -0.1900 0.4128
H -1.8062 -0.3952 0.8142
H -0.8624 2.2343 0.3718

14
CSCC(O)(O)Br conformer 4, 0.044 eV
C 0.5571 0.3656 2.1743
S -0.1977 -1.0178 1.2917
C -0.9600 -0.1212 -0.0744
C -0.1443 -0.2040 -1.3558
O 1.1975 0.0160 -1.1886
O -0.6492 0.6851 -2.2506
Br -0.3718 -2.0883 -2.0803
H -0.2077 1.0378 2.5547
H 1.2486 0.9091 1.5353
H 1.1032 -0.0618 3.0118
H -1.9567 -0.5111 -0.2558
H -1.0344 0.9328 0.1932
H 1.5016 -0.6183 -0.5240
H -0.0862 0.6760 -3.0316

CC(C)n1nnc2cc([N+](=O)[O-])ncc21:

{"conformer": "1", "shape": "C1-C2-N4-N5 118°; C8-C9-N10-O11 -179°", "delta_e_ev": 0.000}
{"conformer": "2", "shape": "C1-C2-N4-N5 63°; C8-C9-N10-O11 0°", "delta_e_ev": 0.005}

C=CO[C@@H](/C=C/S(C)(=O)=O)C(C)C:

{"conformer": "1", "shape": "C1-C2-O3-C4 -5°; C2-O3-C4-C5 79°; O3-C4-C5-C6 14°; C5-C6-S7-C8 112°; O3-C4-C11-C12 61°", "delta_e_ev": 0.000}
{"conformer": "2", "shape": "C1-C2-O3-C4 -6°; C2-O3-C4-C5 79°; O3-C4-C5-C6 10°; C5-C6-S7-C8 113°; O3-C4-C11-C12 173°", "delta_e_ev": 0.001}
{"conformer": "3", "shape": "C1-C2-O3-C4 1°; C2-O3-C4-C5 155°; O3-C4-C5-C6 -3°; C5-C6-S7-C8 -114°; O3-C4-C11-C12 -66°", "delta_e_ev": 0.030}
{"conformer": "4", "shape": "C1-C2-O3-C4 -168°; C2-O3-C4-C5 78°; O3-C4-C5-C6 7°; C5-C6-S7-C8 116°; O3-C4-C11-C12 65°", "delta_e_ev": 0.033}
{"conformer": "5", "shape": "C1-C2-O3-C4 -1°; C2-O3-C4-C5 72°; O3-C4-C5-C6 -155°; C5-C6-S7-C8 114°; O3-C4-C11-C12 -61°", "delta_e_ev": 0.060}